# Computed binding of pairs of molecules (gas phase, best geometry found, against the relaxed molecules far apart, machine-learned potential, ±0.1 kcal/mol)

| pair | energy gained on contact (kcal/mol) |
| --- | --- |
| CC(C)CBS with hydrogen cyanide (C#N) | 2.7 |
| C[C@@H]1CSCS1 with chloroform (ClC(Cl)Cl) | 5.7 |
| C#C/C=N/O with methyl formate (COC=O) | 8.3 |
| C[P@@H]F with uracil (O=c1cc[nH]c(=O)[nH]1) | 7.0 |

20
CC(C)CBS and C#N, energy gained on contact 2.7 kcal/mol
C 0.535 -0.330 -1.380
C -0.873 -0.434 -0.805
C -1.812 0.536 -1.508
C -0.857 -0.185 0.709
B -0.026 -1.234 1.514
S 0.959 -0.695 2.906
H 1.212 -1.049 -0.914
H 0.942 0.670 -1.217
H 0.537 -0.520 -2.453
H -1.236 -1.452 -0.972
H -2.827 0.455 -1.118
H -1.843 0.347 -2.581
H -1.476 1.564 -1.359
H -0.547 0.846 0.910
H -1.884 -0.266 1.090
H -0.044 -2.394 1.250
H 1.459 -1.876 3.286
C 2.597 1.987 0.903
N 2.720 2.834 0.130
H 2.466 1.197 1.611

19
C[C@@H]1CSCS1 and ClC(Cl)Cl, energy gained on contact 5.7 kcal/mol
C 1.418 1.734 -1.148
C -0.003 1.235 -0.945
C -0.421 1.250 0.518
S -1.907 0.230 0.745
C -1.809 -0.665 -0.841
S -0.150 -0.482 -1.507
H 1.690 1.725 -2.202
H 2.124 1.108 -0.602
H 1.510 2.756 -0.781
H -0.704 1.835 -1.528
H -0.655 2.264 0.839
H 0.384 0.860 1.142
H -2.548 -0.272 -1.535
H -1.997 -1.722 -0.661
Cl -0.746 -3.439 1.695
C 0.592 -2.298 1.621
Cl 2.101 -3.126 1.249
Cl 0.731 -1.393 3.124
H 0.390 -1.600 0.818

16
C#C/C=N/O and COC=O, energy gained on contact 8.3 kcal/mol
C 1.107 3.818 -1.324
C 0.225 3.010 -1.163
C -0.860 2.101 -1.021
N -0.701 1.034 -0.327
O -1.855 0.282 -0.317
H 1.893 4.519 -1.454
H -1.810 2.317 -1.499
H -1.632 -0.466 0.259
C 1.109 -1.797 0.105
O 0.910 -2.554 1.316
C -0.300 -2.474 1.840
O -1.224 -1.836 1.400
H 0.418 -2.141 -0.660
H 0.948 -0.739 0.289
H 2.133 -1.993 -0.188
H -0.360 -3.080 2.745